# Geometry, calculated (isolated molecules, Å, at the energy minimum)

## CC(C)/C=N\OC(=O)CS(C)(=O)=O, C7H13NO4S

Rotational constants (GHz): 1.304, 0.383, 0.331

26
CC(C)/C=N\OC(=O)CS(C)(=O)=O
C 1.74 -3.54 0.02
C 1.08 -2.17 0.03
C 2.11 -1.05 0.21
C 0.07 -2.10 1.13
N -0.95 -1.34 1.24
O -1.05 -0.53 0.06
C -1.80 0.58 0.26
O -2.30 0.92 1.28
C -1.85 1.37 -1.03
S -0.66 2.71 -0.99
C -1.28 3.79 0.26
O -0.76 3.38 -2.25
O 0.58 2.16 -0.54
H 2.46 -3.61 -0.79
H 2.27 -3.72 0.95
H 1.01 -4.34 -0.11
H 0.56 -2.01 -0.92
H 2.86 -1.11 -0.58
H 1.65 -0.07 0.17
H 2.62 -1.16 1.17
H 0.19 -2.74 2.00
H -1.56 0.78 -1.89
H -2.84 1.80 -1.16
H -1.37 3.24 1.20
H -2.24 4.19 -0.05
H -0.54 4.58 0.34

## CC(C)/C=N\OC(=O)Cc1ccc(F)cc1, C12H14FNO2

Rotational constants (GHz): 0.717, 0.313, 0.256

30
CC(C)/C=N\OC(=O)Cc1ccc(F)cc1
C 0.25 2.69 -3.25
C -0.26 2.05 -1.97
C 0.45 2.62 -0.74
C -0.05 0.57 -2.01
N -0.68 -0.34 -1.36
O -1.70 0.26 -0.58
C -2.29 -0.60 0.31
O -3.22 -0.17 0.94
C -1.69 -1.97 0.49
C -0.41 -1.87 1.30
C 0.80 -2.32 0.78
C 1.97 -2.24 1.53
C 1.90 -1.70 2.80
F 3.03 -1.61 3.53
C 0.72 -1.24 3.34
C -0.44 -1.33 2.58
H 0.10 3.77 -3.22
H -0.26 2.30 -4.13
H 1.32 2.51 -3.37
H -1.33 2.24 -1.86
H 0.06 2.18 0.18
H 1.52 2.42 -0.78
H 0.31 3.70 -0.69
H 0.74 0.16 -2.63
H -2.44 -2.55 1.03
H -1.49 -2.43 -0.47
H 0.83 -2.72 -0.22
H 2.92 -2.58 1.14
H 0.71 -0.82 4.34
H -1.38 -0.98 2.99

## CC(C)CC(=O)O/N=C/C1CC1, C9H15NO2

Rotational constants (GHz): 3.198, 0.289, 0.287

27
CC(C)CC(=O)O/N=C/C1CC1
C -1.44 -1.93 -2.58
C -1.67 -2.54 -1.20
C -3.09 -3.08 -1.08
C -1.41 -1.52 -0.10
C 0.03 -1.09 -0.03
O 0.97 -1.74 -0.36
O 0.10 0.16 0.51
N 1.43 0.61 0.69
C 1.40 1.81 1.12
C 2.66 2.51 1.40
C 2.69 3.48 2.56
C 2.71 4.00 1.16
H -0.42 -1.56 -2.68
H -2.12 -1.09 -2.74
H -1.61 -2.66 -3.36
H -0.97 -3.36 -1.06
H -3.82 -2.27 -1.20
H -3.29 -3.82 -1.86
H -3.27 -3.54 -0.11
H -2.04 -0.64 -0.23
H -1.66 -1.94 0.88
H 0.46 2.32 1.29
H 3.55 1.93 1.20
H 3.60 3.52 3.13
H 1.78 3.60 3.13
H 3.64 4.39 0.77
H 1.82 4.47 0.78

## CC(C)CC(=O)O/N=C\C1CC1, C9H15NO2

Rotational constants (GHz): 2.642, 0.340, 0.321

27
CC(C)CC(=O)O/N=C\C1CC1
C -0.07 2.40 -2.81
C -1.25 1.62 -2.24
C -2.43 2.54 -1.99
C -0.87 0.91 -0.95
C 0.07 -0.25 -1.17
O 0.42 -0.67 -2.23
O 0.55 -0.90 -0.06
N 0.08 -0.38 1.17
C 0.53 -1.08 2.14
C 1.39 -2.26 2.10
C 2.37 -2.44 3.24
C 1.16 -3.31 3.16
H 0.77 1.74 -3.03
H -0.35 2.90 -3.74
H 0.25 3.16 -2.10
H -1.54 0.85 -2.97
H -3.29 1.99 -1.61
H -2.73 3.04 -2.91
H -2.17 3.31 -1.26
H -1.75 0.53 -0.43
H -0.41 1.61 -0.24
H 0.21 -0.71 3.11
H 1.70 -2.59 1.12
H 3.33 -2.87 2.99
H 2.39 -1.67 4.00
H 1.29 -4.34 2.85
H 0.37 -3.14 3.86

## CC(C)CC(=O)O/N=C\C=O, C7H11NO3

Rotational constants (GHz): 2.989, 0.425, 0.391

22
CC(C)CC(=O)O/N=C\C=O
C -0.66 0.48 2.90
C -0.40 -0.56 1.81
C -1.65 -1.41 1.58
C 0.03 0.14 0.53
C 0.60 -0.81 -0.48
O 0.81 -1.97 -0.33
O 0.94 -0.29 -1.73
N 0.70 1.08 -1.86
C 1.05 1.49 -3.02
C 1.63 0.69 -4.13
O 1.91 1.23 -5.18
H 0.24 1.06 3.11
H -0.98 -0.00 3.82
H -1.44 1.17 2.59
H 0.41 -1.22 2.13
H -1.95 -1.91 2.49
H -2.48 -0.77 1.26
H -1.48 -2.16 0.81
H -0.80 0.69 0.09
H 0.80 0.90 0.74
H 0.89 2.55 -3.20
H 1.80 -0.37 -3.96

## CC(C)CC(=O)O/N=C\CN, C7H14N2O2

Rotational constants (GHz): 1.941, 0.647, 0.551

25
CC(C)CC(=O)O/N=C\CN
C -0.95 0.01 1.69
C -1.93 -0.06 0.52
C -3.23 -0.74 0.94
C -1.32 -0.81 -0.66
C -0.11 -0.10 -1.22
O 0.03 1.09 -1.31
O 0.82 -1.00 -1.61
N 1.91 -0.43 -2.37
C 2.80 0.09 -1.62
C 2.81 0.29 -0.13
N 2.59 1.69 0.24
H -1.40 0.52 2.54
H -0.67 -1.00 2.01
H -0.04 0.54 1.42
H -2.15 0.96 0.19
H -3.94 -0.78 0.11
H -3.69 -0.21 1.76
H -3.03 -1.76 1.27
H -2.04 -0.87 -1.48
H -1.04 -1.83 -0.39
H 3.63 0.49 -2.19
H 3.78 -0.02 0.26
H 2.05 -0.33 0.34
H 1.75 2.02 -0.23
H 3.36 2.26 -0.07